# Geometry and vibrations of COC(=O)c1cnc(S(=O)(=O)[C@]23CNCC[C@@H]2[C@@H](NC(C)=O)C3)[nH]1, C14H20N4O5S, calculated (isolated molecules, Å, at the energy minimum)

44
C14H20N4O5S
C 3.260 0.334 6.798
O 3.113 0.032 5.403
C 1.846 -0.044 4.990
O 0.878 0.122 5.694
C 1.753 -0.354 3.564
C 2.674 -0.582 2.565
N 2.039 -0.844 1.384
C 0.754 -0.771 1.674
S -0.621 -1.036 0.592
O -0.491 -2.325 -0.011
O -1.755 -0.761 1.436
C -0.368 0.263 -0.620
C -0.623 1.623 0.041
N -2.053 1.840 0.243
C -2.940 1.550 -0.892
C -2.733 0.193 -1.604
C -1.253 0.180 -1.878
C -0.243 -0.794 -2.506
N 0.042 -0.622 -3.911
C -0.908 -0.865 -4.853
C -0.447 -0.793 -6.288
O -2.059 -1.121 -4.549
C 0.810 -0.188 -1.539
N 0.529 -0.472 2.970
H 4.328 0.372 6.973
H 2.795 1.289 7.025
H 2.796 -0.444 7.399
H 3.746 -0.572 2.646
H -0.119 1.748 1.000
H -0.228 2.384 -0.638
H -2.347 1.277 1.028
H -2.795 2.338 -1.637
H -3.960 1.642 -0.523
H -3.038 -0.641 -0.970
H -3.313 0.157 -2.525
H -1.027 1.127 -2.389
H -0.456 -1.833 -2.269
H 0.997 -0.509 -4.198
H -1.190 -0.250 -6.865
H 0.524 -0.316 -6.400
H -0.391 -1.806 -6.683
H 1.275 0.696 -1.978
H 1.567 -0.839 -1.113
H -0.371 -0.383 3.416

Frequencies (harmonic, cm-1): 19, 23, 32, 45, 49, 65, 75, 90, 104, 111, 128, 153, 158, 183, 190, 203, 241, 245, 268, 287, 289, 317, 322, 330, 365, 371, 395, 421, 439, 462, 488, 500, 527, 536, 550, 614, 623, 627, 635, 668, 687, 718, 732, 770, 787, 811, 814, 840, 882, 889, 925, 947, 954, 966, 998, 1003, 1005, 1025, 1033, 1044, 1059, 1071, 1119, 1129, 1142, 1157, 1163, 1169, 1182, 1184, 1185, 1186, 1219, 1232, 1248, 1250, 1261, 1275, 1295, 1302, 1322, 1332, 1342, 1359, 1365, 1383, 1393, 1405, 1435, 1439, 1448, 1465, 1478, 1484, 1486, 1493, 1494, 1494, 1497, 1508, 1508, 1537, 1538, 1586, 1745, 1778, 2969, 3021, 3029, 3056, 3061, 3062, 3070, 3084, 3103, 3121, 3125, 3135, 3155, 3155, 3158, 3188, 3272, 3562, 3620, 3650
Zero-point energy: 222.6 kcal/mol
Entropy at 298.15 K (vibrations below 60 cm^-1 counted as 60): 676.3 J/(mol K)
Rotational constants (GHz): 0.579, 0.104, 0.097